## Reaction enthalpies from bond strengths, computed (isolated molecules, 298.15 K, bond dissociation enthalpies in kJ/mol, ±2 kJ/mol)

COC(=O)CC#CCS + methane (C) -> methyl acetate (COC(C)=O) + CC#CCS: ΔH -3.0 kJ/mol
  broken: C-C in COC(=O)CC#CCS 334.1, C-H in methane (C) 438.0
  formed: C-C in methyl acetate (COC(C)=O) 395.3, C-H in CC#CCS 379.8

COCC#CCC=O + hydrogen fluoride (F) -> O=CCC#CF + dimethyl ether (COC): ΔH 129.3 kJ/mol
  broken: C-C in COCC#CCC=O 500.6, F-H in hydrogen fluoride (F) 570.3
  formed: C-F in O=CCC#CF 539.6, C-H in dimethyl ether (COC) 402.0

CS(=O)(=O)CC#CCN + chlorine (ClCl) -> NCC#CCl + CS(=O)(=O)CCl: ΔH -34.7 kJ/mol
  broken: C-C in CS(=O)(=O)CC#CCN 525.1, Cl-Cl in chlorine (ClCl) 242.0
  formed: C-Cl in NCC#CCl 457.0, C-Cl in CS(=O)(=O)CCl 344.8